A molecule relaxed and distorted: calculated positions (Å); atoms in the order of the SMILES, hydrogens last

C=C(C)/C=C\OCc1ccccc1:

Relaxed:
27
positions
C -0.562 -2.959 3.377
C 0.013 -2.346 2.329
C 0.825 -3.123 1.333
C -0.156 -0.903 2.174
C 0.288 -0.100 1.197
O 0.997 -0.527 0.117
C 1.505 0.527 -0.693
C 0.424 1.325 -1.373
C 0.511 2.712 -1.441
C -0.471 3.452 -2.091
C -1.556 2.805 -2.669
C -1.654 1.418 -2.597
C -0.668 0.681 -1.953
H -1.146 -2.405 4.098
H -0.456 -4.024 3.529
H 0.861 -4.173 1.616
H 0.400 -3.039 0.333
H 1.840 -2.736 1.274
H -0.722 -0.402 2.949
H 0.071 0.962 1.222
H 2.134 0.029 -1.429
H 2.138 1.186 -0.094
H 1.351 3.218 -0.979
H -0.394 4.530 -2.137
H -2.327 3.377 -3.167
H -2.500 0.912 -3.039
H -0.748 -0.395 -1.885

38.5 kcal/mol higher:
27
positions
C -0.618 -2.918 3.396
C 0.012 -2.332 2.344
C 0.873 -3.106 1.332
C -0.129 -0.912 2.091
C 0.335 -0.097 1.133
O 0.989 -0.490 0.056
C 1.513 0.536 -0.661
C 0.421 1.337 -1.392
C 0.501 2.740 -1.463
C -0.501 3.395 -2.102
C -1.533 2.820 -2.645
C -1.635 1.389 -2.555
C -0.681 0.733 -2.026
H -1.122 -2.450 4.152
H -0.445 -3.984 3.561
H 0.843 -4.208 1.641
H 0.461 -3.078 0.282
H 1.891 -2.829 1.223
H -0.714 -0.429 2.962
H 0.113 0.983 1.244
H 2.113 0.007 -1.406
H 2.090 1.259 -0.085
H 1.408 3.195 -0.979
H -0.395 4.491 -2.155
H -2.312 3.419 -3.232
H -2.507 0.874 -3.094
H -0.823 -0.435 -1.885